## Computed bond strengths (isolated molecules, 298.15 K, some bonds left out, ±0.5 kcal/mol)

### Nc1ccc(CCCBr)cc1

bond: radicals formed, bond dissociation enthalpy (kcal/mol)
- C-H: Nc1[c]cc(CCCBr)cc1 + [H], 113.0
- C-H: Nc1c[c]c(CCCBr)cc1 + [H], 112.2
- C-C: Nc1cc[c]cc1 + [CH2]CCBr, 104.8
- C-N: [NH2] + BrCCCc1cc[c]cc1, 104.1
- C-H: Nc1ccc(CC[CH]Br)cc1 + [H], 99.2
- C-H: Nc1ccc(C[CH]CBr)cc1 + [H], 96.3
- C-C: [CH2]Cc1ccc(N)cc1 + [CH2]Br, 91.5
- N-H: [NH]c1ccc(CCCBr)cc1 + [H], 90.3
- C-H: Nc1ccc([CH]CCBr)cc1 + [H], 87.8
- C-C: [CH2]c1ccc(N)cc1 + [CH2]CBr, 75.5
- C-Br: [CH2]CCc1ccc(N)cc1 + [Br], 72.7

### Nc1ccc(CCCC(F)(F)F)cc1

- C-F: Nc1ccc(CCC[C](F)F)cc1 + [F], 127.9
- C-H: Nc1[c]cc(CCCC(F)(F)F)cc1 + [H], 113.2
- C-H: Nc1c[c]c(CCCC(F)(F)F)cc1 + [H], 112.3
- C-N: [NH2] + FC(F)(F)CCCc1cc[c]cc1, 104.2
- C-C: Nc1cc[c]cc1 + [CH2]CCC(F)(F)F, 104.1
- C-C: [CH2]CCc1ccc(N)cc1 + F[C](F)F, 102.3
- C-H: Nc1ccc(CC[CH]C(F)(F)F)cc1 + [H], 102.1
- C-H: Nc1ccc(C[CH]CC(F)(F)F)cc1 + [H], 99.6
- C-C: [CH2]Cc1ccc(N)cc1 + [CH2]C(F)(F)F, 94.0
- N-H: [NH]c1ccc(CCCC(F)(F)F)cc1 + [H], 90.6
- C-H: Nc1ccc([CH]CCC(F)(F)F)cc1 + [H], 88.8
- C-C: [CH2]c1ccc(N)cc1 + [CH2]CC(F)(F)F, 77.7

### Nc1ccc(CCCC=O)cc1

- C-H: Nc1[c]cc(CCCC=O)cc1 + [H], 113.0
- C-H: Nc1c[c]c(CCCC=O)cc1 + [H], 112.3
- C-C: Nc1cc[c]cc1 + [CH2]CCC=O, 104.0
- C-N: [NH2] + O=CCCCc1cc[c]cc1, 104.0
- C-H: Nc1ccc(C[CH]CC=O)cc1 + [H], 99.1
- C-H: Nc1ccc(CC[CH]C=O)cc1 + [H], 91.0
- N-H: [NH]c1ccc(CCCC=O)cc1 + [H], 90.1
- C-H: Nc1ccc(CCC[C]=O)cc1 + [H], 89.2
- C-H: Nc1ccc([CH]CCC=O)cc1 + [H], 87.7
- C-C: [CH2]CCc1ccc(N)cc1 + [CH]=O, 84.5
- C-C: [CH2]Cc1ccc(N)cc1 + [CH2]C=O, 83.8
- C-C: [CH2]c1ccc(N)cc1 + [CH2]CC=O, 76.8

### O=C(CCCC1CC1)OO

- C-H: O=C(CCCC1[CH]C1)OO + [H], 108.7
- C-H: O=C(CCC[C]1CC1)OO + [H], 106.4
- C-H: O=C(C[CH]CC1CC1)OO + [H], 99.8
- C-C: [CH2]CCC(=O)OO + [CH]1CC1, 99.5
- O-H: [O]OC(=O)CCCC1CC1 + [H], 97.1
- C-H: O=C(CC[CH]C1CC1)OO + [H], 96.6
- C-H: O=C([CH]CCC1CC1)OO + [H], 94.0
- C-C: [CH2]CC(=O)OO + [CH2]C1CC1, 87.8
- C-C: [CH2]C(=O)OO + [CH2]CC1CC1, 87.0
- C-O: O=[C]CCCC1CC1 + [O]O, 83.2
- O-O: [O]C(=O)CCCC1CC1 + [OH], 46.3

### O=C(CCCF)OO

- C-F: [CH2]CCC(=O)OO + [F], 113.6
- C-H: O=C(C[CH]CF)OO + [H], 101.2
- C-H: O=C(CC[CH]F)OO + [H], 100.1
- O-H: [O]OC(=O)CCCF + [H], 96.6
- C-H: O=C([CH]CCF)OO + [H], 95.0
- C-C: [CH2]CC(=O)OO + [CH2]F, 92.7
- C-C: [CH2]C(=O)OO + [CH2]CF, 87.4
- C-O: O=[C]CCCF + [O]O, 82.6
- O-O: [O]C(=O)CCCF + [OH], 46.2

### O=C(O)CCCC(=O)OO

- C-O: O=[C]CCCC(=O)OO + [OH], 110.0
- O-H: [O]C(=O)CCCC(=O)OO + [H], 110.0
- C-H: O=C(O)C[CH]CC(=O)OO + [H], 100.3
- O-H: [O]OC(=O)CCCC(=O)O + [H], 96.3
- C-H: O=C(O)[CH]CCC(=O)OO + [H], 94.3
- C-H: O=C(O)CC[CH]C(=O)OO + [H], 93.9
- C-C: O=[C]O + [CH2]CCC(=O)OO, 93.3
- C-C: [CH2]C(=O)O + [CH2]CC(=O)OO, 86.5
- C-C: [CH2]CC(=O)O + [CH2]C(=O)OO, 86.3
- C-O: O=[C]CCCC(=O)O + [O]O, 82.0
- O-O: [O]C(=O)CCCC(=O)O + [OH], 45.5

### O=C(O)CCCCC1CC1

- O-H: [O]C(=O)CCCCC1CC1 + [H], 109.5
- C-O: O=[C]CCCCC1CC1 + [OH], 109.5
- C-H: O=C(O)CCCCC1[CH]C1 + [H], 108.8
- C-H: O=C(O)CCCC[C]1CC1 + [H], 106.0
- C-H: O=C(O)C[CH]CCC1CC1 + [H], 99.9
- C-H: O=C(O)CC[CH]CC1CC1 + [H], 99.4
- C-C: [CH2]CCCC(=O)O + [CH]1CC1, 98.3
- C-H: O=C(O)CCC[CH]C1CC1 + [H], 97.2
- C-H: O=C(O)[CH]CCCC1CC1 + [H], 93.9
- C-C: O=[C]O + [CH2]CCCC1CC1, 93.3
- C-C: [CH2]CC(=O)O + [CH2]CC1CC1, 89.4
- C-C: [CH2]CCC(=O)O + [CH2]C1CC1, 86.5
- C-C: [CH2]C(=O)O + [CH2]CCC1CC1, 86.2

### O=C(O)CCCCCCO

- O-H: [O]C(=O)CCCCCCO + [H], 109.8
- C-O: O=[C]CCCCCCO + [OH], 109.6
- O-H: [O]CCCCCCC(=O)O + [H], 105.2
- C-H: O=C(O)C[CH]CCCCO + [H], 98.7
- C-H: O=C(O)CCCC[CH]CO + [H], 97.3
- C-H: O=C(O)CC[CH]CCCO + [H], 97.2
- C-H: O=C(O)CCCCC[CH]O + [H], 95.7
- C-H: O=C(O)[CH]CCCCCO + [H], 95.0
- C-O: [CH2]CCCCCC(=O)O + [OH], 94.2
- C-H: O=C(O)CCC[CH]CCO + [H], 93.8
- C-C: O=[C]O + [CH2]CCCCCO, 93.2
- C-C: [CH2]CC(=O)O + [CH2]CCCO, 89.4
- C-C: [CH2]CCC(=O)O + [CH2]CCO, 89.1
- C-C: [CH2]CCCC(=O)O + [CH2]CO, 89.1
- C-C: [CH2]CCCCC(=O)O + [CH2]O, 86.2
- C-C: [CH2]C(=O)O + [CH2]CCCCO, 86.1